Tautomeric equilibria, computed (gas phase, 298.15 K, from a machine-learned potential, ±1.5 kJ/mol):

tautomer A,tautomer B,ΔH (A to B) (kJ/mol),ΔG (A to B) (kJ/mol),B at equilibrium (%)
C=C(O)OCC#CC,CC#CCOC(C)=O,-108.4,-111.2,>99
C=C(S)OCCN,CC(=S)OCCN,-61.3,-62.0,>99
C=C(O)c1cncnc1,CC(=O)c1cncnc1,-46.5,-48.2,>99